Calculated positions (Å), relaxed molecules. Atoms in the order of the SMILES, hydrogens last

atom x y z
C1 -0.875 3.529 -0.776
O2 -1.137 2.304 -1.457
C3 -1.199 1.206 -0.676
C4 -1.479 -0.021 -1.514
N5 -0.441 -1.026 -1.367
C6 0.850 -0.520 -1.802
C7 -0.799 -2.216 -2.115
N8 -1.026 1.295 0.575
C9 -1.089 0.091 1.387
C10 0.292 -0.306 1.844
C11 1.158 0.626 2.410
C12 2.416 0.213 2.825
N13 2.864 -1.042 2.718
C14 2.026 -1.928 2.174
C15 0.749 -1.612 1.724
H16 -0.867 4.292 -1.547
H17 -1.649 3.730 -0.039
H18 0.086 3.483 -0.267
H19 -1.597 0.307 -2.557
H20 -2.428 -0.459 -1.196
H21 1.126 0.351 -1.208
H22 0.849 -0.235 -2.865
H23 1.606 -1.287 -1.646
H24 -1.744 -2.615 -1.744
H25 -0.906 -2.019 -3.193
H26 -0.028 -2.973 -1.981
H27 -1.691 0.329 2.267
H28 -1.549 -0.758 0.880
H29 0.857 1.659 2.514
H30 3.102 0.923 3.269
H31 2.398 -2.942 2.087
H32 0.127 -2.372 1.272

SMILES: CO/C(CN(C)C)=N/Cc1ccncc1

---

atom x y z
C1 0.683 0.330 1.885
P2 -0.839 -0.672 2.115
C3 -1.475 0.145 3.633
C4 -1.988 0.135 0.906
C5 -1.934 -0.491 -0.474
F6 -2.912 0.130 -1.262
C7 -0.598 -0.351 -1.138
C8 0.252 -1.443 -1.259
C9 1.530 -1.301 -1.785
C10 1.978 -0.054 -2.220
N11 3.280 0.111 -2.696
C12 1.118 1.044 -2.113
C13 -0.149 0.895 -1.576
H14 0.463 1.399 1.880
H15 1.178 0.064 0.954
H16 1.365 0.113 2.708
H17 -0.811 -0.083 4.466
H18 -1.534 1.229 3.515
H19 -2.464 -0.242 3.875
H20 -1.775 1.205 0.832
H21 -3.000 0.016 1.299
H22 -2.205 -1.546 -0.415
H23 -0.079 -2.418 -0.924
H24 2.185 -2.160 -1.861
H25 3.399 0.897 -3.314
H26 3.690 -0.722 -3.080
H27 1.454 2.017 -2.447
H28 -0.803 1.754 -1.502

SMILES: CP(C)C[C@@H](F)c1ccc(N)cc1

---

atom x y z
O1 -0.775 -1.118 1.292
C2 -0.115 -0.095 1.275
O3 0.253 0.540 2.390
N4 0.312 0.503 0.120
Br5 1.304 2.066 0.230
B6 0.016 -0.050 -1.212
O7 0.506 0.636 -2.272
O8 -0.704 -1.179 -1.355
H9 -0.108 0.017 3.116
H10 0.276 0.207 -3.098
H11 -0.964 -1.524 -0.486

SMILES: O=C(O)N(Br)B(O)O

---

atom x y z
C1 1.477 -0.042 2.220
C2 0.755 -0.484 0.978
O3 0.705 -1.636 0.616
C4 0.079 0.628 0.187
N5 -0.754 0.129 -0.876
C6 -2.103 0.047 -0.681
O7 -2.668 0.378 0.336
C8 -0.161 -0.325 -2.075
F9 0.201 0.748 -2.881
H10 2.109 0.822 2.012
H11 2.074 -0.859 2.614
H12 0.741 0.265 2.965
H13 0.848 1.288 -0.221
H14 -0.542 1.217 0.860
H15 -2.629 -0.357 -1.556
H16 0.744 -0.890 -1.868
H17 -0.875 -0.929 -2.629

SMILES: CC(=O)CN(C=O)CF